**Enthalpies of homolysis of CN(Cc1cccs1)N=O, calculated (isolated molecules, 298.15 K, ±2 kJ/mol)**

bond: radicals formed, enthalpy of homolysis (kJ/mol)
C-H: CN(Cc1cc[c]s1)N=O + [H] (hydrogen atom), 493
C-H: CN(Cc1c[c]cs1)N=O + [H] (hydrogen atom), 484
C-H: CN(Cc1[c]ccs1)N=O + [H] (hydrogen atom), 483
C-C: [CH2]N(C)N=O + [c]1cccs1, 405
C-H: [CH2]N(Cc1cccs1)N=O + [H] (hydrogen atom), 379
C-H: CN([CH]c1cccs1)N=O + [H] (hydrogen atom), 338
C-N: [CH3] (methyl radical) + O=N[N]Cc1cccs1, 292
C-N: C[N]N=O + [CH2]c1cccs1, 226
N-N: C[N]Cc1cccs1 + [N]=O, 194